Proton affinities, computed (isolated molecules, 298.15 K, from a machine-learned potential, ±0.02 eV)

N#CC1CCCC(C(F)(F)F)C1:

| ion formed | atom | proton affinity (eV) |
| --- | --- | --- |
| [NH+]#CC1CCCC(C(F)(F)F)C1 | N | 8.238 |

N#CC1CCCC(C=O)C1:

| ion formed | atom | proton affinity (eV) |
| --- | --- | --- |
| [NH+]#CC1CCCC(C=O)C1 | N | 8.449 |
| N#CC1CCCC(C=[OH+])C1 | O | 8.299 |